Calculated vibrations (isolated molecules, harmonic):

**FC(F)(F)/N=C\C=C\c1ccco1, C8H6F3NO**

Harmonic vibrations (cm^-1): 42, 51, 60, 99, 162, 176, 284, 287, 320, 382, 459, 500, 552, 595, 603, 639, 685, 736, 762, 790, 824, 850, 871, 890, 899, 953, 969, 1005, 1036, 1101, 1142, 1188, 1192, 1212, 1246, 1266, 1302, 1312, 1331, 1426, 1433, 1516, 1593, 1679, 1680, 3117, 3170, 3225, 3260, 3272, 3294
Zero-point energy: 343.6 kJ/mol
Entropy at 298.15 K (vibrations below 60 cm^-1 counted as 60): 444.8 J/(mol K)
Rotational constants (GHz): 2.411, 0.317, 0.295

**CC(=O)OCOC(=O)NC[N+](=O)[O-], C5H8N2O6**

Harmonic vibrations (cm^-1): 20, 40, 45, 59, 68, 86, 92, 146, 200, 293, 328, 346, 369, 451, 527, 541, 569, 593, 623, 681, 710, 718, 801, 847, 895, 912, 1010, 1052, 1074, 1093, 1113, 1192, 1226, 1243, 1279, 1311, 1351, 1362, 1410, 1411, 1456, 1470, 1480, 1486, 1494, 1556, 1634, 1823, 1829, 3068, 3128, 3130, 3143, 3185, 3199, 3206, 3640
Zero-point energy: 406.8 kJ/mol
Entropy at 298.15 K (vibrations below 60 cm^-1 counted as 60): 494.5 J/(mol K)
Rotational constants (GHz): 1.405, 0.422, 0.367